Relaxed molecules, computed positions (Å). Atoms in no particular order

atom x y z
C1 1.015 0.621 -2.135
H2 1.428 -0.988 4.004
H3 -3.138 1.970 -4.397
C4 0.836 0.322 -0.832
C5 -2.111 1.733 -4.178
C6 0.567 -0.700 3.413
H7 -0.313 -0.077 1.650
H8 1.133 1.366 -4.856
S9 -1.671 1.213 -2.607
S10 -0.971 -0.546 4.277
H11 -0.286 -2.593 5.307
O12 -2.015 -0.249 3.269
C13 -1.132 -2.291 4.692
H14 2.894 -0.180 -0.459
C15 1.835 -0.416 1.330
H16 -2.059 -2.400 5.247
C17 -0.011 1.056 -3.054
H18 -0.155 0.407 -0.403
C19 0.167 1.397 -4.375
C20 0.620 -0.375 2.113
C21 1.921 -0.106 0.016
H22 -1.166 -2.858 3.764
H23 2.737 -0.721 1.845
C24 -1.036 1.786 -5.019
H25 2.011 0.541 -2.560
H26 -1.101 2.089 -6.052

Bonds of each atom but hydrogen, with their lengths:
C1: C4 1.349, C17 1.444, H25 1.086
C4: C1 1.349, H18 1.083, C21 1.442
C5: H3 1.077, S9 1.712, C24 1.366
C6: H2 1.083, S10 1.771, C20 1.341
S9: C5 1.712, C17 1.726
S10: C6 1.771, O12 1.481, C13 1.801
O12: S10 1.481
C13: S10 1.801, H11 1.089, H16 1.086, H22 1.088
C15: C20 1.446, C21 1.353, H23 1.083
C17: C1 1.444, S9 1.726, C19 1.376
C19: H8 1.080, C17 1.376, C24 1.419
C20: C6 1.341, H7 1.083, C15 1.446
C21: C4 1.442, H14 1.085, C15 1.353
C24: C5 1.366, C19 1.419, H26 1.078

Double bonds: C1=C4, C6=C20, S10=O12, C15=C21
Aromatic bonds: C5:S9, C5:C24, S9:C17, C17:C19, C19:C24

C6=C20 E: S10 and C15 on opposite sides
C15=C21 Z: C20 and C4 on the same side
C4=C1 E: C21 and C17 on opposite sides

SMILES: C[S@](=O)/C=C/C=C\C=C\c1cccs1

Atoms in the order of the SMILES: C13, S10, O12, C6, C20, C15, C21, C4, C1, C17, C19, C24, C5, S9


atom x y z
O1 -0.961 -2.785 2.553
N2 -0.628 -1.364 0.789
O3 -0.560 -2.678 -1.253
C4 0.001 2.233 0.156
H5 2.526 0.888 -1.674
H6 0.234 -1.243 3.709
C7 -1.710 -1.827 -1.438
H8 -1.476 -0.824 -1.769
H9 -0.396 3.206 0.402
O10 0.200 -0.875 2.818
H11 -1.812 -3.029 0.425
N12 1.708 3.364 -1.202
H13 -2.560 -2.304 -1.907
O14 1.206 4.426 -0.867
C15 -1.287 -2.252 -0.112
C16 -0.569 1.067 0.640
O17 2.674 3.249 -1.943
C18 -0.501 -1.769 2.093
C19 1.664 0.913 -1.028
H20 1.498 -1.217 -0.779
H21 -1.435 1.106 1.286
C22 1.107 2.131 -0.674
C23 1.094 -0.249 -0.526
C24 -0.021 -0.169 0.304

Bonds of each atom but hydrogen, with their lengths:
O1: C18 1.206
N2: C15 1.426, C18 1.371, C24 1.425
O3: C7 1.443, C15 1.418
C4: H9 1.079, C16 1.385, C22 1.387
C7: O3 1.443, H8 1.082, H13 1.082, C15 1.455
O10: H6 0.965, C18 1.348
N12: O14 1.222, O17 1.223, C22 1.470
O14: N12 1.222
C15: N2 1.426, O3 1.418, C7 1.455, H11 1.081
C16: C4 1.385, H21 1.081, C24 1.393
O17: N12 1.223
C18: O1 1.206, N2 1.371, O10 1.348
C19: H5 1.077, C22 1.385, C23 1.388
C22: C4 1.387, N12 1.470, C19 1.385
C23: C19 1.388, H20 1.079, C24 1.392
C24: N2 1.425, C16 1.393, C23 1.392

Double bonds: O1=C18, N12=O17
Aromatic bonds: C4:C16, C4:C22, C16:C24, C19:C22, C19:C23, C23:C24

SMILES: O=C(O)N(c1ccc([N+](=O)[O-])cc1)[C@H]1CO1

Atoms in the order of the SMILES: O1, C18, O10, N2, C24, C16, C4, C22, N12, O17, O14, C19, C23, C15, C7, O3


atom x y z
H1 0.473 1.015 0.884
H2 -1.271 0.923 0.745
H3 2.332 0.543 -3.165
C4 -0.199 0.867 -1.784
H5 1.921 -0.566 -4.481
C6 -0.356 0.333 0.676
H7 -0.466 -1.036 3.864
H8 -1.229 -1.428 1.551
S9 -0.041 0.282 -3.484
H10 0.712 -0.813 -0.796
H11 0.337 0.457 3.351
C12 -0.386 -0.759 1.736
H13 1.815 -1.125 -2.807
H14 0.601 1.585 -1.589
H15 -1.140 1.418 -1.762
H16 0.524 -1.361 1.674
C17 -0.210 -0.230 -0.731
C18 1.674 -0.270 -3.465
O19 -1.736 0.484 3.245
H20 -1.823 0.816 4.138
C21 -0.502 -0.216 3.142
H22 -1.030 -0.917 -0.946

Bonds of each atom but hydrogen, with their lengths:
C4: S9 1.805, H14 1.092, H15 1.091, C17 1.521
C6: H1 1.093, H2 1.091, C12 1.522, C17 1.522
S9: C4 1.805, C18 1.802
C12: C6 1.522, H8 1.092, H16 1.093, C21 1.512
C17: C4 1.521, C6 1.522, H10 1.093, H22 1.091
C18: H3 1.088, H5 1.087, S9 1.802, H13 1.088
O19: H20 0.957, C21 1.422
C21: H7 1.093, H11 1.096, C12 1.512, O19 1.422

SMILES: CSCCCCCO

Atoms in the order of the SMILES: C18, S9, C4, C17, C6, C12, C21, O19